Computed effects of one substituent (isolated molecules, 298.15 K, ±1.9 kJ/mol)

Bond dissociation enthalpy:

substituent	molecule	product	bond dissociation enthalpy (kJ/mol)
bromo	CC(=O)OC(Br)COc1ccccc1	CC(=O)OC(Br)[CH]Oc1ccccc1 + [H]	396
H	CC(=O)OCCOc1ccccc1	CC(=O)OC[CH]Oc1ccccc1 + [H]	399
isopropyl	CC(=O)OC(COc1ccccc1)C(C)C	CC(=O)OC([CH]Oc1ccccc1)C(C)C + [H]	400
methoxymethyl	COCC(COc1ccccc1)OC(C)=O	COCC([CH]Oc1ccccc1)OC(C)=O + [H]	402
methyl	CC(=O)OC(C)COc1ccccc1	CC(=O)OC(C)[CH]Oc1ccccc1 + [H]	403
methylthio	CSC(COc1ccccc1)OC(C)=O	CSC([CH]Oc1ccccc1)OC(C)=O + [H]	404
acetyl	CC(=O)OC(COc1ccccc1)C(C)=O	CC(=O)OC([CH]Oc1ccccc1)C(C)=O + [H]	407
fluoro	CC(=O)OC(F)COc1ccccc1	CC(=O)OC(F)[CH]Oc1ccccc1 + [H]	408

substituent	molecule	product	bond dissociation enthalpy (kJ/mol)
4-aminophenyl	Nc1ccc(C#CCC2CCC2)cc1	Nc1ccc(C#C[CH]C2CCC2)cc1 + [H]	356
ethynyl	C#CC#CCC1CCC1	C#CC#C[CH]C1CCC1 + [H]	359
cyano	N#CC#CCC1CCC1	N#CC#C[CH]C1CCC1 + [H]	364
methoxymethyl	COCC#CCC1CCC1	COCC#C[CH]C1CCC1 + [H]	369
hydroxy	OC#CCC1CCC1	OC#C[CH]C1CCC1 + [H]	369
H	propargylcyclobutane (C#CCC1CCC1)	C#C[CH]C1CCC1 + [H]	370

Proton affinity:

substituent	molecule	product	proton affinity (kJ/mol)
difluoromethyl	O=C(O)C(Cl)NC(F)F	O=C(O)C(Cl)[NH2+]C(F)F	805
H	NC(Cl)C(=O)O	[NH3+]C(Cl)C(=O)O	840
methoxy	CONC(Cl)C(=O)O	CO[NH2+]C(Cl)C(=O)O	852
isopropenyl	C=C(C)NC(Cl)C(=O)O	C=C(C)[NH2+]C(Cl)C(=O)O	858
dimethylamino	CN(C)NC(Cl)C(=O)O	CN(C)[NH2+]C(Cl)C(=O)O	878
4-methoxyphenyl	COc1ccc(NC(Cl)C(=O)O)cc1	COc1ccc([NH2+]C(Cl)C(=O)O)cc1	885